Acidities, calculated (gas phase, 298.15 K, machine-learned potential, ±2 kJ/mol):

COC(=O)Cc1ccnc(O)c1

ion formed	atom	deprotonation enthalpy (kJ/mol)
COC(=O)[CH-]c1ccnc(O)c1	C	1435.5
COC(=O)Cc1ccnc([O-])c1	O	1444.0

CCCC#CCC#N

ion formed	atom	deprotonation enthalpy (kJ/mol)
CCCC#C[CH-]C#N	C	1479.8

CP(C)c1nccc(C#CC=NO)n1

ion formed	atom	deprotonation enthalpy (kJ/mol)
CP(C)c1nccc(C#CC=N[O-])n1	O	1412.7

CC(=O)NN1CCC(C)CC1

ion formed	atom	deprotonation enthalpy (kJ/mol)
CC(=O)[N-]N1CCC(C)CC1	N	1487.0
[CH2-]C(=O)NN1CCC(C)CC1	C	1564.1

CS(=O)(=O)c1ccc(S(C)(=O)=O)nc1

ion formed	atom	deprotonation enthalpy (kJ/mol)
[CH2-]S(=O)(=O)c1ccc(S(C)(=O)=O)nc1	C	1460.9
[CH2-]S(=O)(=O)c1ccc(S(C)(=O)=O)cn1	C	1480.3

NCc1ccc2ccoc2c1

ion formed	atom	deprotonation enthalpy (kJ/mol)
[NH-]Cc1ccc2ccoc2c1	N	1629.2

COc1cc(-c2ccccc2)n[nH]1

ion formed	atom	deprotonation enthalpy (kJ/mol)
COc1cc(-c2ccccc2)n[n-]1	N	1439.5

Sc1ccc(Cl)o1

ion formed	atom	deprotonation enthalpy (kJ/mol)
[S-]c1ccc(Cl)o1	S	1387.7

O=[N+]([O-])c1cc(O)n[nH]1

ion formed	atom	deprotonation enthalpy (kJ/mol)
O=[N+]([O-])c1cc(O)n[n-]1	N	1382.0
O=[N+]([O-])c1cc([O-])n[nH]1	O	1411.6

CS(=O)(=O)NCc1ccccc1

ion formed	atom	deprotonation enthalpy (kJ/mol)
CS(=O)(=O)[N-]Cc1ccccc1	N	1438.0
[CH2-]S(=O)(=O)NCc1ccccc1	C	1529.4

FC1COC(S)C1

ion formed	atom	deprotonation enthalpy (kJ/mol)
FC1COC([S-])C1	S	1441.9

CS(=O)(=O)c1cccc2ccc([N+](=O)[O-])cc12

ion formed	atom	deprotonation enthalpy (kJ/mol)
[CH2-]S(=O)(=O)c1cccc2ccc([N+](=O)[O-])cc12	C	1481.6